# Computed enthalpies of isomers of C9H14F2O (isolated molecules, 298.15 K, ±0.01 eV)

isomer	relative enthalpy (eV)
COC[C@H]1C=CCC[C@@H]1C(F)F	0.000
COC[C@H]1C=CCC[C@H]1C(F)F	0.031